**Computed acidities (gas phase, 298.15 K, ±0.02 eV)**

**Oc1ncn[nH]1**

ion formed      atom  deprotonation enthalpy (eV)
[O-]c1ncn[nH]1  O     14.544
Oc1ncn[n-]1     N     14.881

**C=CCOC=CCC#N**

ion formed        atom  deprotonation enthalpy (eV)
C=CCOC=C[CH-]C#N  C     15.456

**CC(=O)NC(F)Cl**

ion formed          atom  deprotonation enthalpy (eV)
CC(=O)[N-]C(F)Cl    N     14.724
[CH2-]C(=O)NC(F)Cl  C     15.593

**ONC1CCNCC1**

ion formed     atom  deprotonation enthalpy (eV)
[O-]NC1CCNCC1  O     16.326
O[N-]C1CCNCC1  N     16.711
ONC1CC[N-]CC1  N     16.777

**C=CCOP(=O)(O)O**

ion formed         atom  deprotonation enthalpy (eV)
C=CCOP(=O)([O-])O  O     14.183